Computed reaction enthalpies from bond strengths (isolated molecules, 298.15 K, bond dissociation enthalpies in kcal/mol, ±0.5 kcal/mol)

O=C(O)OCc1ccccc1 + F → O=C(O)OCc1ccc(F)cc1 + [H][H]; broken C-H in O=C(O)OCc1ccccc1 112.8, F-H in F 136.3; formed C-F in O=C(O)OCc1ccc(F)cc1 126.7, H-H in [H][H] 104.1; ΔH 249.1 - 230.8 = 18.3 kcal/mol